Enthalpies of isomers (computed, gas phase, 298.15 K)

**C13H18O (±3 kJ/mol)**

isomer,ΔH relative to the lowest isomer listed (kJ/mol)
O[C@@H]1CCC[C@H](Cc2ccccc2)C1,0.0
OC[C@@H]1CCC[C@H]1Cc1ccccc1,32.7
Cc1ccc(/C=C(\O)CC(C)C)cc1,36.0
CC(C)[C@@H]1CO[C@@H](c2ccccc2)C1,48.1
COC[C@@H]1CC[C@H]1Cc1ccccc1,145.3

**C8H13N3O3S (±1 kJ/mol)**

isomer,ΔH relative to the lowest isomer listed (kJ/mol)
CS(=O)(=O)[C@@H]1CCC[C@@H](C(=O)N=[N+]=[N-])C1,0.0
CS(=O)(=O)[C@@H]1CCC[C@H](C(=O)N=[N+]=[N-])C1,3.1

**C8H11F2NO2 (±1 kJ/mol)**

isomer,ΔH relative to the lowest isomer listed (kJ/mol)
O/N=C/[C@@]1(O)[C@@H]2CCC[C@@]21C(F)F,0.0
O/N=C/[C@@]1(O)[C@H]2CCC[C@]21C(F)F,7.4

**C11H20S (±0.9 kJ/mol)**

isomer,ΔH relative to the lowest isomer listed (kJ/mol)
C1CC[C@@H]2CCCSC[C@@H]2CC1,0.0
C1CC[C@@H]2CCCSC[C@H]2CC1,8.6